**Vibrations, calculated (isolated molecules, harmonic)**

CCc1cccnc1F, C7H8FN

Harmonic vibrations (cm^-1): 70, 123, 206, 219, 306, 353, 461, 493, 545, 580, 601, 745, 782, 795, 814, 873, 960, 988, 994, 1066, 1086, 1098, 1138, 1208, 1272, 1280, 1312, 1330, 1368, 1416, 1476, 1492, 1499, 1508, 1516, 1628, 1654, 3044, 3053, 3096, 3123, 3130, 3180, 3191, 3216
Zero-point energy: 361 kJ/mol
Entropy at 298.15 K (vibrations below 60 cm^-1 counted as 60): 367.0 J/(mol K)
Rotational constants (GHz): 2.765, 1.466, 1.036

CC(C)(C)C(=O)/C=C/CO, C8H14O2

Harmonic vibrations (cm^-1): 43, 50, 104, 124, 191, 220, 232, 251, 255, 282, 291, 303, 342, 354, 374, 472, 572, 630, 696, 816, 835, 903, 923, 955, 961, 966, 984, 1025, 1034, 1046, 1102, 1136, 1216, 1244, 1260, 1273, 1314, 1345, 1390, 1400, 1406, 1418, 1431, 1484, 1489, 1492, 1493, 1506, 1512, 1525, 1686, 1746, 3012, 3033, 3034, 3042, 3078, 3109, 3110, 3116, 3119, 3120, 3132, 3160, 3199, 3838
Zero-point energy: 546 kJ/mol
Entropy at 298.15 K (vibrations below 60 cm^-1 counted as 60): 448.9 J/(mol K)
Rotational constants (GHz): 2.434, 0.672, 0.599

CC(=O)N[C@H]1CCC[C@H](C(C)=O)N1, C9H16N2O2

Harmonic vibrations (cm^-1): 37, 55, 58, 90, 97, 130, 176, 190, 253, 297, 299, 354, 365, 405, 423, 441, 488, 516, 549, 577, 627, 656, 699, 765, 841, 856, 873, 916, 935, 971, 984, 1011, 1022, 1043, 1062, 1080, 1102, 1128, 1162, 1173, 1204, 1207, 1251, 1276, 1300, 1314, 1348, 1359, 1376, 1392, 1401, 1403, 1404, 1417, 1475, 1480, 1480, 1488, 1489, 1490, 1505, 1508, 1550, 1734, 1764, 2979, 3024, 3026, 3033, 3052, 3054, 3060, 3088, 3100, 3102, 3119, 3146, 3148, 3160, 3514, 3642
Zero-point energy: 661 kJ/mol
Entropy at 298.15 K (vibrations below 60 cm^-1 counted as 60): 485.8 J/(mol K)
Rotational constants (GHz): 1.293, 0.560, 0.437